## Computed reaction thermochemistry (gas phase, 298.15 K, ±4 kJ/mol)

| reaction | type | ΔH (kJ/mol) | Gibbs energy of reaction (kJ/mol) | log10 K |
| --- | --- | --- | --- | --- |
| FC1COC(C(F)(F)F)C1 + methane, C -> CC1CC(F)CO1 + fluoroform, FC(F)F | exchange of groups with methane | 23 | 14 | -2.5 |
| FC1COC(C(F)(F)F)C1 + chlorine, ClCl -> FC1COC(C(F)(F)F)C1Cl + hydrogen chloride, Cl | chlorination of a saturated carbon | -104 | -101 | 17.8 |
| FC1COC(C(F)(F)F)C1 + chlorine, ClCl -> FC1COC(Cl)(C(F)(F)F)C1 + hydrogen chloride, Cl | chlorination of a saturated carbon | -120 | -116 | 20.3 |
| COC(=O)c1c(S)cccc1S(C)(=O)=O + methane, C -> methyl formate, COC=O + Cc1c(S)cccc1S(C)(=O)=O | exchange of groups with methane | 26 | 15 | -2.7 |
| COC(=O)c1c(S)cccc1S(C)(=O)=O + water, O -> methanol, CO + CS(=O)(=O)c1cccc(S)c1C(=O)O | hydrolysis of the C(=O)-O bond | 27 | 22 | -3.9 |
| COC(=O)c1c(S)cccc1S(C)(=O)=O + chlorine, ClCl -> CS(=O)(=O)c1cccc(S)c1C(=O)OCCl + hydrogen chloride, Cl | chlorination of a saturated carbon | -119 | -115 | 20.1 |
| COC(=O)c1c(S)cccc1S(C)(=O)=O + chlorine, ClCl -> COC(=O)c1c(S)ccc(Cl)c1S(C)(=O)=O + hydrogen chloride, Cl | chlorination of the aromatic ring | -94 | -90 | 15.7 |
| O=C(O)Cc1cc(=O)cco1 + nitric acid, O[N+](=O)[O-] -> O=C(O)Cc1occc(=O)c1[N+](=O)[O-] + water, O | nitration of the aromatic ring with nitric acid | -89 | -83 | 14.5 |
| O=C(O)Cc1cc(=O)cco1 + nitric acid, O[N+](=O)[O-] -> O=C(O)Cc1cc(=O)c([N+](=O)[O-])co1 + water, O | nitration of the aromatic ring with nitric acid | -88 | -82 | 14.4 |
| O=C(O)Cc1cc(=O)cco1 -> Cc1cc(=O)cco1 + carbon dioxide, O=C=O | loss of carbon dioxide | -43 | -87 | 15.2 |
| O=C(O)Cc1cc(=O)cco1 + chlorine, ClCl -> O=C(O)C(Cl)c1cc(=O)cco1 + hydrogen chloride, Cl | chlorination of a saturated carbon | -92 | -89 | 15.5 |
| CC(=O)OCC(=O)C=CCc1ccccc1 + nitric acid, O[N+](=O)[O-] -> CC(=O)OCC(=O)C=CCc1cccc([N+](=O)[O-])c1 + water, O | nitration of the aromatic ring with nitric acid | -125 | -118 | 20.7 |
| CC(=O)OCC(=O)C=CCc1ccccc1 + water, O -> CC(=O)OCC(O)(O)C=CCc1ccccc1 | hydration of the carbonyl group | -21 | 29 | -5.0 |
| CC(=O)OCC(=O)C=CCc1ccccc1 + methane, C -> ethyl acetate, CCOC(C)=O + O=CC=CCc1ccccc1 | exchange of groups with methane | 24 | 9 | -1.6 |
| CC(=O)OCC(=O)C=CCc1ccccc1 + 1,3-butadiene, C=CC=C -> CC(=O)OCC(=O)C1CC=CCC1Cc1ccccc1 | Diels-Alder reaction with 1,3-butadiene | -165 | -100 | 17.6 |